## Bonds broken and formed (computed, gas phase, 298.15 K, bond dissociation enthalpies in kcal/mol, from a machine-learned potential, ±0.5 kcal/mol)

CC(C)Sc1nnsn1 + F (hydrogen fluoride) -> CC(C)F + Sc1nnsn1; broken C-S in CC(C)Sc1nnsn1 74.1, F-H in F (hydrogen fluoride) 136.3; formed C-F in CC(C)F 115.3, S-H in Sc1nnsn1 87.3; ΔH 210.4 - 202.6 = 7.8 kcal/mol